Conformers (calculated, gas phase, atoms numbered as in the SMILES, hydrogens last, ±0.4 kJ/mol)

CC(=O)O[C@H](NCCl)C(=O)O:

| conformer | shape | ΔE (kJ/mol) |
| --- | --- | --- |
| 1 | C1-C2-O4-C5 -177°; C2-O4-C5-N6 -164°; O4-C5-N6-C7 66°; C5-N6-C7-Cl8 62°; O4-C5-C9-O10 -6° | 0.00 |
| 2 | C1-C2-O4-C5 179°; C2-O4-C5-N6 -177°; O4-C5-N6-C7 85°; C5-N6-C7-Cl8 -70°; O4-C5-C9-O10 -148° | 2.74 |
| 3 | C1-C2-O4-C5 176°; C2-O4-C5-N6 -110°; O4-C5-N6-C7 78°; C5-N6-C7-Cl8 -75°; O4-C5-C9-O10 -29°; hydrogen bond O11-H···N6 2.06 Å | 3.47 |
| 4 | C1-C2-O4-C5 -175°; C2-O4-C5-N6 -172°; O4-C5-N6-C7 139°; C5-N6-C7-Cl8 -63°; O4-C5-C9-O10 10° | 5.92 |
| 5 | C1-C2-O4-C5 -178°; C2-O4-C5-N6 -169°; O4-C5-N6-C7 -67°; C5-N6-C7-Cl8 -80°; O4-C5-C9-O10 -159° | 6.88 |

C[Si](C)(C)c1nnoc1S(N)(=O)=O:

| conformer | shape | ΔE (kJ/mol) |
| --- | --- | --- |
| 1 | C1-Si2-C5-N6 114°; O8-C9-S10-N11 -53°; C9-S10-N11-H23 69° | 0.00 |
| 2 | C1-Si2-C5-N6 -6°; O8-C9-S10-N11 -50°; C9-S10-N11-H23 -68° | 0.02 |
| 3 | C1-Si2-C5-N6 -120°; O8-C9-S10-N11 -61°; C9-S10-N11-H23 113° | 2.36 |

CN[C@H]1CS[C@H]2CC[C@@H](C(F)F)[C@@H](CN)[C@H]12:

| conformer | shape | ΔE (kJ/mol) |
| --- | --- | --- |
| 1 | C1-N2-C3-C4 69°; C8-C9-C10-F11 58°; C9-C13-C14-N15 75°; C13-C14-N15-H34 -170°; S5 on C6 equatorial; C10 on C9 axial; C14 on C13 equatorial; C3 on C16 equatorial; hydrogen bond N15-H···N2 2.21 Å | 0.00 |
| 2 | C1-N2-C3-C4 61°; C8-C9-C10-F11 65°; C9-C13-C14-N15 -46°; C13-C14-N15-H34 -63°; S5 on C6 equatorial; C10 on C9 axial; C14 on C13 equatorial; C3 on C16 equatorial | 6.30 |
| 3 | C1-N2-C3-C4 62°; C8-C9-C10-F11 -167°; C9-C13-C14-N15 -51°; C13-C14-N15-H34 86°; S5 on C6 equatorial; C10 on C9 axial; C14 on C13 equatorial; C3 on C16 equatorial | 8.01 |
| 4 | C1-N2-C3-C4 -64°; C8-C9-C10-F11 -51°; C9-C13-C14-N15 -49°; C13-C14-N15-H34 179°; S5 on C6 equatorial; C10 on C9 axial; C14 on C13 equatorial; C3 on C16 equatorial | 10.86 |
| 5 | C1-N2-C3-C4 50°; C8-C9-C10-F11 80°; C9-C13-C14-N15 87°; C13-C14-N15-H34 168°; S5 on C6 equatorial; C10 on C9 axial; C14 on C13 equatorial; C3 on C16 equatorial | 12.51 |

CN[C@H]1CS[C@H]2CC[C@@H](C(F)F)[C@@H](CN)[C@@H]12:

| conformer | shape | ΔE (kJ/mol) |
| --- | --- | --- |
| 1 | C1-N2-C3-C4 67°; C8-C9-C10-F11 179°; C9-C13-C14-N15 -61°; C13-C14-N15-H34 -176°; S5 on C6 axial; C10 on C9 equatorial; C14 on C13 axial; C3 on C16 equatorial | 0.00 |
| 2 | C1-N2-C3-C4 169°; C8-C9-C10-F11 177°; C9-C13-C14-N15 -60°; C13-C14-N15-H34 -177°; S5 on C6 axial; C10 on C9 equatorial; C14 on C13 axial; C3 on C16 equatorial | 2.40 |
| 3 | C1-N2-C3-C4 59°; C8-C9-C10-F11 -71°; C9-C13-C14-N15 -81°; C13-C14-N15-H34 94°; S5 on C6 axial; C10 on C9 equatorial; C14 on C13 axial; C3 on C16 equatorial | 9.20 |
| 4 | C1-N2-C3-C4 83°; C8-C9-C10-F11 -177°; C9-C13-C14-N15 50°; C13-C14-N15-H34 -163°; hydrogen bond N15-H···N2 2.22 Å | 10.51 |
| 5 | C1-N2-C3-C4 68°; C8-C9-C10-F11 -178°; C9-C13-C14-N15 56°; C13-C14-N15-H34 -76°; S5 on C6 axial; C10 on C9 equatorial; C14 on C13 axial; C3 on C16 equatorial | 13.50 |